**Calculated enthalpies of isomers of C10H12O2Si (gas phase, 298.15 K, from a machine-learned potential, ±0.2 kcal/mol)**

isomer: relative enthalpy (kcal/mol)
O=C[C@H]([SiH3])/C=C\Oc1ccccc1: 0.0
O=C[C@H]([SiH3])/C=C/Oc1ccccc1: 2.6